## Calculated effects of one substituent (isolated molecules, 298.15 K, ±2 kJ/mol)

### Bond dissociation enthalpy

substituent: molecule | product | bond dissociation enthalpy (kJ/mol)
ethynyl: C#CNC(=O)Nc1ccc(C)cc1 | C#CNC(=O)[N]c1ccc(C)cc1 + [H] | 394.4
phenyl: Cc1ccc(NC(=O)Nc2ccccc2)cc1 | Cc1ccc([N]C(=O)Nc2ccccc2)cc1 + [H] | 374.9
aminomethyl: Cc1ccc(NC(=O)NCN)cc1 | Cc1ccc([N]C(=O)NCN)cc1 + [H] | 377.9
chloro: Cc1ccc(NC(=O)NCl)cc1 | Cc1ccc([N]C(=O)NCl)cc1 + [H] | 392.4
4-aminophenyl: Cc1ccc(NC(=O)Nc2ccc(N)cc2)cc1 | Cc1ccc([N]C(=O)Nc2ccc(N)cc2)cc1 + [H] | 377.2
4-pyridyl: Cc1ccc(NC(=O)Nc2ccncc2)cc1 | Cc1ccc([N]C(=O)Nc2ccncc2)cc1 + [H] | 376.5
H: Cc1ccc(NC(N)=O)cc1 | Cc1ccc([N]C(N)=O)cc1 + [H] | 380.3

### Oxidation of the sulfur atom with hydrogen peroxide with OO

substituent: molecule | product | reaction enthalpy (kJ/mol)
hydroxy: COC(=O)CSCO | COC(=O)CS(=O)CO + O | -209.0
trifluoromethyl: COC(=O)CSCC(F)(F)F | COC(=O)CS(=O)CC(F)(F)F + O | -201.8
aminomethyl: COC(=O)CSCCN | COC(=O)CS(=O)CCN + O | -214.9
chloro: COC(=O)CSCCl | COC(=O)CS(=O)CCl + O | -207.5
methylsulfonyl: COC(=O)CSCS(C)(=O)=O | COC(=O)CS(=O)CS(C)(=O)=O + O | -194.9
isopropyl: COC(=O)CSCC(C)C | COC(=O)CS(=O)CC(C)C + O | -210.8
carbamoyl: COC(=O)CSCC(N)=O | COC(=O)CS(=O)CC(N)=O + O | -216.7
H: COC(=O)CSC | COC(=O)CS(C)=O + O | -214.3
methoxy: COCSCC(=O)OC | COCS(=O)CC(=O)OC + O | -202.2
acetamido: COC(=O)CSCNC(C)=O | COC(=O)CS(=O)CNC(C)=O + O | -218.2
amino: COC(=O)CSCN | COC(=O)CS(=O)CN + O | -210.8
ethyl: CCCSCC(=O)OC | CCCS(=O)CC(=O)OC + O | -213.4
tert-butyl: COC(=O)CSCC(C)(C)C | COC(=O)CS(=O)CC(C)(C)C + O | -211.4
ethynyl: C#CCSCC(=O)OC | C#CCS(=O)CC(=O)OC + O | -216.8
cyano: COC(=O)CSCC#N | COC(=O)CS(=O)CC#N + O | -209.8
bromo: COC(=O)CSCBr | COC(=O)CS(=O)CBr + O | -208.0
dimethylamino: COC(=O)CSCN(C)C | COC(=O)CS(=O)CN(C)C + O | -203.9
nitro: COC(=O)CSC[N+](=O)[O-] | COC(=O)CS(=O)C[N+](=O)[O-] + O | -195.4
mercapto: COC(=O)CSCS | COC(=O)CS(=O)CS + O | -217.8
phenyl: COC(=O)CSCc1ccccc1 | COC(=O)CS(=O)Cc1ccccc1 + O | -215.0

### Proton affinity

substituent: molecule | product | proton affinity (kJ/mol)
trifluoromethyl: CSCN(C)C(=O)CC(F)(F)F | CSCN(C)C(=[OH+])CC(F)(F)F | 883.0
phenyl: CSCN(C)C(=O)Cc1ccccc1 | CSCN(C)C(=[OH+])Cc1ccccc1 | 927.1
isopropyl: CSCN(C)C(=O)CC(C)C | CSCN(C)C(=[OH+])CC(C)C | 915.6
hydroxy: CSCN(C)C(=O)CO | CSCN(C)C(=[OH+])CO | 903.3
acetoxy: CSCN(C)C(=O)COC(C)=O | CSCN(C)C(=[OH+])COC(C)=O | 914.8
acetamido: CSCN(C)C(=O)CNC(C)=O | CSCN(C)C(=[OH+])CNC(C)=O | 938.4
methylsulfonyl: CSCN(C)C(=O)CS(C)(=O)=O | CSCN(C)C(=[OH+])CS(C)(=O)=O | 893.9
chloro: CSCN(C)C(=O)CCl | CSCN(C)C(=[OH+])CCl | 888.4
methoxycarbonyl: COC(=O)CC(=O)N(C)CSC | COC(=O)CC(=[OH+])N(C)CSC | 934.0
dihydroxyboryl: CSCN(C)C(=O)CB(O)O | CSCN(C)C(=[OH+])CB(O)O | 927.2
vinyl: C=CCC(=O)N(C)CSC | C=CCC(=[OH+])N(C)CSC | 919.6
aminomethyl: CSCN(C)C(=O)CCN | CSCN(C)C(=[OH+])CCN | 967.1
methyl: CCC(=O)N(C)CSC | CCC(=[OH+])N(C)CSC | 910.9
tert-butyl: CSCN(C)C(=O)CC(C)(C)C | CSCN(C)C(=[OH+])CC(C)(C)C | 924.2
ethyl: CCCC(=O)N(C)CSC | CCCC(=[OH+])N(C)CSC | 917.2
cyano: CSCN(C)C(=O)CC#N | CSCN(C)C(=[OH+])CC#N | 861.4
formyl: CSCN(C)C(=O)CC=O | CSCN(C)C(=[OH+])CC=O | 914.6
methylthio: CSCC(=O)N(C)CSC | CSCC(=[OH+])N(C)CSC | 919.1
acetyl: CSCN(C)C(=O)CC(C)=O | CSCN(C)C(=[OH+])CC(C)=O | 931.7
H: CSCN(C)C(C)=O | CSCN(C)C(C)=[OH+] | 909.4